## Reaction enthalpies from bond strengths (calculated, gas phase, 298.15 K, bond dissociation enthalpies in kJ/mol, ±2 kJ/mol)

CCc1ncc(C(C)=O)cn1 + O → CC(=O)O + CCc1ncccn1; broken C-C in CCc1ncc(C(C)=O)cn1 412.6, O-H in O 496.4; formed C-O in CC(=O)O 457.5, C-H in CCc1ncccn1 479.2; ΔH 909.0 - 936.7 = -27.7 kJ/mol

CCOC(=O)CCc1ccccc1 + ClCl → CCOC(=O)CCl + ClCc1ccccc1; broken C-C in CCOC(=O)CCc1ccccc1 312.0, Cl-Cl in ClCl 242.0; formed C-Cl in CCOC(=O)CCl 319.4, C-Cl in ClCc1ccccc1 299.6; ΔH 554.0 - 619.0 = -65.0 kJ/mol

C#CC1COCC(Cl)C1 + Cl → C#CCl + ClC1CCCOC1; broken C-C in C#CC1COCC(Cl)C1 522.8, Cl-H in Cl 431.1; formed C-Cl in C#CCl 458.6, C-H in ClC1CCCOC1 420.2; ΔH 953.9 - 878.8 = 75.1 kJ/mol